Heats of reaction (calculated, gas phase, 298.15 K, from a machine-learned potential, ±3 kJ/mol)

reaction: type; heat of reaction (kJ/mol); ΔG (kJ/mol)
C=CC(O)OCC=CN(C)C + Cl → C=CC(O)OCC(Cl)CN(C)C: addition of hydrogen chloride to the C=C bond; -39.9; 6.1
C=CC(O)OCC=CN(C)C + Cl → CN(C)C=CCOC(O)CCCl: addition of hydrogen chloride to the C=C bond; -67.3; -21.2
C=CC(O)OCC=COC(F)(F)F + [H][H] → CCC(O)OCC=COC(F)(F)F: hydrogenation of the C=C bond; -134.8; -99.2
C=CC(O)OCC=COC(F)(F)F + Cl → C=CC(O)OCC(Cl)COC(F)(F)F: addition of hydrogen chloride to the C=C bond; -62.0; -16.3
C=CC(OC)OCC=COc1ccccc1 + BrBr → C=CC(OC)OCC(Br)C(Br)Oc1ccccc1: addition of bromine to the C=C bond; -119.0; -69.3
C=CC(OC)OCC=COc1ccccc1 + ClCl → C=CC(OC)OCC=COc1ccc(Cl)cc1 + Cl: chlorination of the aromatic ring; -117.1; -114.8
C=CC(OC)OCC=Cc1ccc(Cl)cc1 + Br → C=CC(OC)OCC(Br)Cc1ccc(Cl)cc1: addition of hydrogen bromide to the C=C bond; -65.6; -17.5
C=CC(OC)OCC=Cc1ccc(Cl)cc1 + O → C=CC(OC)OCC(O)Cc1ccc(Cl)cc1: addition of water to the C=C bond; -44.6; 6.1